Conformers, computed (gas phase, atoms numbered as in the SMILES, hydrogens last, ±0.4 kJ/mol):

O[C@@H](c1cccc(Cc2nn[nH]c2C(F)F)c1)C1CCCC1

| conformer | shape | relative energy (kJ/mol) |
| --- | --- | --- |
| 1 | H23-O1-C2-C3 53°; O1-C2-C3-C4 49°; C6-C7-C8-C9 108°; C7-C8-C9-N10 154°; N12-C13-C14-F15 -20° | 0.0 |
| 2 | H23-O1-C2-C3 -177°; O1-C2-C3-C4 45°; C6-C7-C8-C9 110°; C7-C8-C9-N10 150°; N12-C13-C14-F15 -22° | 3.4 |
| 3 | H23-O1-C2-C3 -176°; O1-C2-C3-C4 38°; C6-C7-C8-C9 114°; C7-C8-C9-N10 143°; N12-C13-C14-F15 96° | 4.2 |
| 4 | H23-O1-C2-C3 -174°; O1-C2-C3-C4 -132°; C6-C7-C8-C9 118°; C7-C8-C9-N10 148°; N12-C13-C14-F15 111° | 4.6 |
| 5 | H23-O1-C2-C3 -175°; O1-C2-C3-C4 30°; C6-C7-C8-C9 112°; C7-C8-C9-N10 149°; N12-C13-C14-F15 -24° | 6.1 |

CC(=O)C/C=N\OC(=O)COC(F)(F)F

| conformer | shape | relative energy (kJ/mol) |
| --- | --- | --- |
| 1 | C1-C2-C4-C5 179°; C2-C4-C5-N6 179°; C5-N6-O7-C8 -179°; N6-O7-C8-O9 -179°; O7-C8-C10-O11 -179° | 0.0 |
| 2 | C1-C2-C4-C5 -175°; C2-C4-C5-N6 -180°; C5-N6-O7-C8 178°; N6-O7-C8-O9 -179°; O7-C8-C10-O11 -178° | 0.0 |
| 3 | C1-C2-C4-C5 -80°; C2-C4-C5-N6 97°; C5-N6-O7-C8 178°; N6-O7-C8-O9 179°; O7-C8-C10-O11 -177° | 5.6 |

CC(=O)[C@@H]1OC[C@]2(C=O)NCO[C@@]12C

| conformer | shape | relative energy (kJ/mol) |
| --- | --- | --- |
| 1 | C1-C2-C4-O5 -5°; C6-C7-C8-O9 -138° | 0.0 |
| 2 | C1-C2-C4-O5 -168°; C6-C7-C8-O9 -140° | 1.0 |
| 3 | C1-C2-C4-O5 -19°; C6-C7-C8-O9 0° | 9.8 |

C=C[C@@H](Cl)S/C=C/CF

| conformer | shape | relative energy (kJ/mol) |
| --- | --- | --- |
| 1 | C1-C2-C3-Cl4 119°; C2-C3-S5-C6 178°; C3-S5-C6-C7 -148°; C6-C7-C8-F9 -124° | 0.0 |
| 2 | C1-C2-C3-Cl4 -7°; C2-C3-S5-C6 -61°; C3-S5-C6-C7 -152°; C6-C7-C8-F9 -124° | 0.3 |
| 3 | C1-C2-C3-Cl4 -4°; C2-C3-S5-C6 -60°; C3-S5-C6-C7 176°; C6-C7-C8-F9 120° | 0.6 |
| 4 | C1-C2-C3-Cl4 117°; C2-C3-S5-C6 -62°; C3-S5-C6-C7 145°; C6-C7-C8-F9 123° | 0.9 |
| 5 | C1-C2-C3-Cl4 117°; C2-C3-S5-C6 -60°; C3-S5-C6-C7 141°; C6-C7-C8-F9 4° | 2.2 |

CP(C)C[C@@](O)(C#N)Oc1ccccc1

| conformer | shape | relative energy (kJ/mol) |
| --- | --- | --- |
| 1 | C1-P2-C4-C5 -165°; P2-C4-C5-O6 57°; C4-C5-O6-H24 -46°; C4-C5-O9-C10 -172°; C5-O9-C10-C11 165° | 0.0 |
| 2 | C1-P2-C4-C5 -93°; P2-C4-C5-O6 175°; C4-C5-O6-H24 172°; C4-C5-O9-C10 179°; C5-O9-C10-C11 94° | 6.1 |
| 3 | C1-P2-C4-C5 -97°; P2-C4-C5-O6 -52°; C4-C5-O6-H24 39°; C4-C5-O9-C10 -170°; C5-O9-C10-C11 162° | 7.9 |
| 4 | C1-P2-C4-C5 -169°; P2-C4-C5-O6 -58°; C4-C5-O6-H24 175°; C4-C5-O9-C10 177°; C5-O9-C10-C11 93° | 7.9 |
| 5 | C1-P2-C4-C5 -92°; P2-C4-C5-O6 53°; C4-C5-O6-H24 178°; C4-C5-O9-C10 172°; C5-O9-C10-C11 91° | 8.2 |

C[C@@]1(C[C@@H](/C=N\O)[C@@H](c2ncno2)[N+](=O)[O-])CCOC1

| conformer | shape | relative energy (kJ/mol) |
| --- | --- | --- |
| 1 | C1-C2-C3-C4 -58°; C2-C3-C4-C5 93°; C3-C4-C5-N6 65°; C5-N6-O7-H28 179°; C3-C4-C8-C9 60° | 0.0 |
| 2 | C1-C2-C3-C4 -171°; C2-C3-C4-C5 89°; C3-C4-C5-N6 -161°; C5-N6-O7-H28 178°; C3-C4-C8-C9 -66° | 0.2 |
| 3 | C1-C2-C3-C4 52°; C2-C3-C4-C5 61°; C3-C4-C5-N6 66°; C5-N6-O7-H28 178°; C3-C4-C8-C9 61° | 3.1 |
| 4 | C1-C2-C3-C4 72°; C2-C3-C4-C5 89°; C3-C4-C5-N6 64°; C5-N6-O7-H28 180°; C3-C4-C8-C9 64° | 5.1 |
| 5 | C1-C2-C3-C4 -55°; C2-C3-C4-C5 88°; C3-C4-C5-N6 66°; C5-N6-O7-H28 178°; C3-C4-C8-C9 66° | 6.2 |